Calculated positions (Å), displacements from the relaxed shape (Å), forces (eV/Å, ±0.009) and work on the way back, half of force times distance (eV), distorted molecules. Atoms in the order of the SMILES, hydrogens last

C=Cc1ccc(F)s1

C1: at (1.997, -1.641, -0.540); moved by (0.000, 0.000, 0.000); force (-0.007, 0.002, 0.005); work (0.000)
C2: at (1.101, -0.750, -0.977); moved by (0.000, 0.000, 0.000); force (0.105, -0.201, 0.441); work (0.000)
C3: at (0.113, -0.062, -0.168); moved by (0.000, 0.000, 0.000); force (-0.727, 0.493, 0.680); work (0.000)
C4: at (-0.806, 0.855, -0.603); moved by (0.000, 0.000, 0.000); force (-0.529, 0.487, -0.115); work (0.000)
C5: at (-1.650, 1.364, 0.427); moved by (0.000, 0.000, 0.000); force (-0.465, 0.633, -0.973); work (0.000)
C6: at (-1.329, 0.802, 1.617); moved by (0.000, 0.000, 0.000); force (-5.503, 4.949, -0.299); work (0.000)
F7: at (-1.907, 1.041, 2.789); moved by (0.000, 0.000, 0.000); force (-0.325, 0.211, 0.336); work (0.000)
S8: at (-0.189, -0.193, 1.550); moved by (-0.156, 0.136, 0.009); force (7.547, -6.690, 0.004); work (1.044)
H9: at (2.695, -2.103, -1.220); moved by (0.000, 0.000, 0.000); force (0.013, -0.005, -0.023); work (0.000)
H10: at (2.054, -1.930, 0.501); moved by (0.000, 0.000, 0.000); force (-0.016, 0.015, 0.000); work (0.000)
H11: at (1.076, -0.488, -2.028); moved by (0.000, 0.000, 0.000); force (-0.051, 0.042, 0.028); work (0.000)
H12: at (-0.876, 1.155, -1.637); moved by (0.000, 0.000, 0.000); force (-0.039, 0.043, -0.018); work (0.000)
H13: at (-2.436, 2.089, 0.300); moved by (0.000, 0.000, 0.000); force (-0.003, 0.021, -0.067); work (0.000)

Sum of the work: 1.044 eV. Energy above the relaxed shape: 0.888 eV

O=C/C=N\CCc1ccccc1

O1: at (-0.200, 1.180, 2.942); moved by (-0.002, 0.025, 0.010); force (0.931, -0.552, -1.090); work (0.013)
C2: at (0.515, 0.729, 2.046); moved by (0.007, 0.018, -0.009); force (-1.148, -0.359, 1.040); work (0.012)
C3: at (1.330, 1.640, 1.206); moved by (0.008, 0.002, -0.002); force (-1.270, 1.169, 1.815); work (0.006)
N4: at (2.079, 1.352, 0.259); moved by (-0.020, -0.011, 0.021); force (1.678, -0.093, -1.927); work (0.037)
C5: at (2.305, -0.003, -0.209); moved by (0.021, 0.005, 0.001); force (-1.009, -0.275, 0.078); work (0.011)
C6: at (1.358, -0.335, -1.369); moved by (0.010, -0.039, 0.025); force (-0.939, 1.576, -1.289); work (0.052)
C7: at (-0.113, -0.395, -0.967); moved by (-0.027, -0.004, -0.009); force (1.267, -0.824, 0.050); work (0.016)
C8: at (-0.925, 0.724, -1.007); moved by (-0.003, 0.000, -0.021); force (-0.001, 0.059, -0.035); work (0.000)
C9: at (-2.222, 0.646, -0.528); moved by (0.000, -0.004, -0.036); force (-1.461, 0.080, 0.856); work (0.016)
C10: at (-2.712, -0.559, 0.035); moved by (-0.011, -0.017, -0.002); force (0.859, 1.640, -0.747); work (0.018)
C11: at (-1.846, -1.643, 0.058); moved by (0.032, 0.023, -0.001); force (-2.623, -1.276, 0.852); work (0.057)
C12: at (-0.606, -1.606, -0.453); moved by (-0.024, -0.019, -0.018); force (1.180, 1.838, -0.671); work (0.026)
H13: at (0.524, -0.366, 1.819); moved by (-0.026, 0.001, -0.037); force (-0.016, 0.613, 0.223); work (0.004)
H14: at (1.191, 2.704, 1.527); moved by (-0.009, 0.022, 0.041); force (0.222, -0.777, -0.444); work (0.019)
H15: at (2.127, -0.732, 0.571); moved by (-0.001, 0.025, 0.002); force (0.186, -0.333, 0.251); work (0.004)
H16: at (3.309, -0.121, -0.582); moved by (-0.006, -0.032, -0.032); force (0.419, 0.285, 0.105); work (0.007)
H17: at (1.657, -1.257, -1.873); moved by (-0.006, -0.022, -0.023); force (0.045, 0.063, 0.237); work (0.004)
H18: at (1.419, 0.499, -2.136); moved by (-0.055, 0.005, -0.002); force (0.282, -0.925, 0.764); work (0.011)
H19: at (-0.530, 1.650, -1.393); moved by (0.020, -0.006, -0.004); force (-0.015, 0.095, -0.047); work (0.000)
H20: at (-2.885, 1.539, -0.498); moved by (-0.029, 0.013, 0.016); force (0.679, -0.748, -0.213); work (0.016)
H21: at (-3.715, -0.560, 0.429); moved by (-0.009, 0.039, 0.002); force (0.021, -0.327, 0.075); work (0.006)
H22: at (-2.226, -2.585, 0.440); moved by (0.021, 0.014, -0.020); force (0.072, 0.063, 0.117); work (0.000)
H23: at (0.032, -2.441, -0.416); moved by (-0.024, 0.021, -0.001); force (0.640, -0.994, -0.005); work (0.018)

Sum of the work: 0.351 eV. Energy above the relaxed shape: 0.350 eV